Calculated conformers (gas phase, atoms numbered as in the SMILES, hydrogens last, ±0.1 kcal/mol)

**C=C(C)/C=C/C=C/C=C\Br**

| conformer | shape | energy above the lowest (kcal/mol) |
| --- | --- | --- |
| 1 | C1-C2-C4-C5 -180°; C4-C5-C6-C7 -180°; C6-C7-C8-C9 -179° | 0.00 |
| 2 | C1-C2-C4-C5 31°; C4-C5-C6-C7 -180°; C6-C7-C8-C9 -180° | 3.18 |
| 3 | C1-C2-C4-C5 179°; C4-C5-C6-C7 -22°; C6-C7-C8-C9 -179° | 3.20 |
| 4 | C1-C2-C4-C5 180°; C4-C5-C6-C7 -179°; C6-C7-C8-C9 21° | 4.09 |
| 5 | C1-C2-C4-C5 -34°; C4-C5-C6-C7 -25°; C6-C7-C8-C9 -179° | 6.28 |

**C=C(C)/C=C/C=C\C=C\Br**

| conformer | shape | energy above the lowest (kcal/mol) |
| --- | --- | --- |
| 1 | C1-C2-C4-C5 -180°; C4-C5-C6-C7 180°; C6-C7-C8-C9 180° | 0.00 |
| 2 | C1-C2-C4-C5 180°; C4-C5-C6-C7 176°; C6-C7-C8-C9 -42° | 2.93 |
| 3 | C1-C2-C4-C5 -33°; C4-C5-C6-C7 180°; C6-C7-C8-C9 180° | 3.18 |
| 4 | C1-C2-C4-C5 180°; C4-C5-C6-C7 -40°; C6-C7-C8-C9 173° | 3.28 |
| 5 | C1-C2-C4-C5 -30°; C4-C5-C6-C7 -175°; C6-C7-C8-C9 42° | 6.17 |

**C=C(C)/C=C/C=C/C=C/C(=O)OC**

| conformer | shape | energy above the lowest (kcal/mol) |
| --- | --- | --- |
| 1 | C1-C2-C4-C5 -180°; C4-C5-C6-C7 180°; C6-C7-C8-C9 180°; C8-C9-C10-O11 0°; C9-C10-O12-C13 -180° | 0.00 |
| 2 | C1-C2-C4-C5 180°; C4-C5-C6-C7 180°; C6-C7-C8-C9 180°; C8-C9-C10-O11 180°; C9-C10-O12-C13 -180° | 0.64 |
| 3 | C1-C2-C4-C5 -32°; C4-C5-C6-C7 180°; C6-C7-C8-C9 179°; C8-C9-C10-O11 -1°; C9-C10-O12-C13 -180° | 3.18 |
| 4 | C1-C2-C4-C5 179°; C4-C5-C6-C7 -20°; C6-C7-C8-C9 180°; C8-C9-C10-O11 0°; C9-C10-O12-C13 -180° | 3.23 |
| 5 | C1-C2-C4-C5 32°; C4-C5-C6-C7 -179°; C6-C7-C8-C9 -179°; C8-C9-C10-O11 -177°; C9-C10-O12-C13 -180° | 3.84 |

**C=C(C)/C=C/C=C\C=C/C(=O)OC**

| conformer | shape | energy above the lowest (kcal/mol) |
| --- | --- | --- |
| 1 | C1-C2-C4-C5 -180°; C4-C5-C6-C7 -180°; C6-C7-C8-C9 180°; C8-C9-C10-O11 0°; C9-C10-O12-C13 180° | 0.00 |
| 2 | C1-C2-C4-C5 179°; C4-C5-C6-C7 179°; C6-C7-C8-C9 -179°; C8-C9-C10-O11 178°; C9-C10-O12-C13 180° | 1.63 |
| 3 | C1-C2-C4-C5 179°; C4-C5-C6-C7 -39°; C6-C7-C8-C9 170°; C8-C9-C10-O11 0°; C9-C10-O12-C13 -180° | 3.11 |
| 4 | C1-C2-C4-C5 -31°; C4-C5-C6-C7 -180°; C6-C7-C8-C9 -180°; C8-C9-C10-O11 -2°; C9-C10-O12-C13 -180° | 3.16 |

**C=C(C)/C=C/C=C/C=C/C(C)=O**

| conformer | shape | energy above the lowest (kcal/mol) |
| --- | --- | --- |
| 1 | C1-C2-C4-C5 180°; C4-C5-C6-C7 180°; C6-C7-C8-C9 -180°; C8-C9-C10-C11 0° | 0.00 |
| 2 | C1-C2-C4-C5 179°; C4-C5-C6-C7 179°; C6-C7-C8-C9 179°; C8-C9-C10-C11 179° | 0.29 |
| 3 | C1-C2-C4-C5 -180°; C4-C5-C6-C7 180°; C6-C7-C8-C9 -17°; C8-C9-C10-C11 1° | 3.18 |
| 4 | C1-C2-C4-C5 -31°; C4-C5-C6-C7 180°; C6-C7-C8-C9 179°; C8-C9-C10-C11 -1° | 3.20 |
| 5 | C1-C2-C4-C5 179°; C4-C5-C6-C7 -22°; C6-C7-C8-C9 180°; C8-C9-C10-C11 0° | 3.24 |

**C=C(C)/C=C/C=C/C=C/C(C)C**

| conformer | shape | energy above the lowest (kcal/mol) |
| --- | --- | --- |
| 1 | C1-C2-C4-C5 180°; C4-C5-C6-C7 180°; C6-C7-C8-C9 -180°; C8-C9-C10-C11 -119° | 0.00 |
| 2 | C1-C2-C4-C5 180°; C4-C5-C6-C7 179°; C6-C7-C8-C9 179°; C8-C9-C10-C11 -3° | 0.29 |
| 3 | C1-C2-C4-C5 -180°; C4-C5-C6-C7 -180°; C6-C7-C8-C9 -29°; C8-C9-C10-C11 -119° | 3.13 |
| 4 | C1-C2-C4-C5 32°; C4-C5-C6-C7 -179°; C6-C7-C8-C9 -179°; C8-C9-C10-C11 -115° | 3.16 |
| 5 | C1-C2-C4-C5 -32°; C4-C5-C6-C7 179°; C6-C7-C8-C9 179°; C8-C9-C10-C11 1° | 3.44 |